**Geometry and vibrations, computed (gas phase, Å, at the energy minimum)**

O=C(O)CC(=O)C(=O)B(O)O, C4H5BO6

16
O=C(O)CC(=O)C(=O)B(O)O C4H5BO6
O 0.3033 -2.1321 -0.1079
C 0.1889 -1.7017 -1.2252
O 0.6844 -2.3087 -2.3121
C -0.5470 -0.4348 -1.5733
C -0.8518 0.3200 -0.3058
O -1.9788 0.5399 0.0840
C 0.3424 0.8458 0.4943
O 1.4348 0.8521 -0.0475
B 0.1589 1.4179 1.9990
O 1.2815 1.7829 2.6494
O -1.0449 1.5387 2.5846
H 1.1220 -3.1136 -2.0053
H 0.0751 0.1644 -2.2366
H -1.4770 -0.6824 -2.0808
H 2.0567 1.6474 2.0974
H -1.7486 1.2643 1.9858

Harmonic vibrations (cm^-1): 27, 43, 64, 95, 133, 169, 263, 282, 310, 376, 410, 494, 521, 559, 601, 621, 643, 648, 685, 724, 788, 909, 930, 996, 1052, 1091, 1170, 1191, 1275, 1313, 1380, 1414, 1443, 1518, 1714, 1761, 1812, 3084, 3144, 3764, 3779, 3831
Zero-point energy: 67.2 kcal/mol
Entropy at 298.15 K (vibrations below 60 cm^-1 counted as 60): 439.9 J/(mol K)
Rotational constants (GHz): 2.076, 0.665, 0.583

O=C(O)CC(=O)C(=O)[N+](=O)[O-], C4H3NO6

14
O=C(O)CC(=O)C(=O)[N+](=O)[O-] C4H3NO6
O 0.5973 0.3290 -1.4438
C -0.4133 -0.3197 -1.3296
O -0.9708 -1.0028 -2.3310
C -1.1814 -0.4585 -0.0495
C -0.7168 0.4958 1.0233
O -1.4186 0.8336 1.9388
C 0.6913 1.1193 0.9629
O 0.9566 2.2645 0.9969
N 1.8073 0.0611 1.0467
O 1.3959 -1.0794 1.2391
O 2.9518 0.4230 0.9450
H -0.4095 -0.8789 -3.1080
H -2.2469 -0.3127 -0.2146
H -1.0428 -1.4743 0.3238

Harmonic vibrations (cm^-1): 33, 56, 80, 103, 141, 191, 257, 326, 346, 409, 430, 490, 508, 605, 633, 660, 681, 799, 826, 929, 946, 992, 1171, 1196, 1238, 1303, 1363, 1417, 1448, 1641, 1784, 1804, 1900, 3076, 3134, 3759
Zero-point energy: 52.4 kcal/mol
Entropy at 298.15 K (vibrations below 60 cm^-1 counted as 60): 427.2 J/(mol K)
Rotational constants (GHz): 1.538, 0.977, 0.787

O=C(O)CC(=O)C(=O)c1ccc(Cl)cc1, C10H7ClO4

22
O=C(O)CC(=O)C(=O)c1ccc(Cl)cc1 C10H7ClO4
O -0.7073 -1.5736 -1.9984
C -1.8319 -1.2119 -2.2317
O -2.7103 -1.9343 -2.9410
C -2.4129 0.0988 -1.7795
C -1.3913 0.8431 -0.9538
O -0.9796 1.9400 -1.2439
C -0.9915 0.1551 0.3567
O -1.8725 -0.4467 0.9397
C 0.3804 0.2966 0.8871
C 0.6189 -0.1241 2.1980
C 1.8893 -0.0429 2.7415
C 2.9258 0.4548 1.9574
Cl 4.5147 0.5571 2.6272
C 2.7121 0.8677 0.6492
C 1.4327 0.7906 0.1154
H -2.2583 -2.7490 -3.1963
H -3.3011 -0.1033 -1.1814
H -2.6950 0.6985 -2.6420
H -0.2052 -0.5135 2.7784
H 2.0858 -0.3599 3.7545
H 3.5362 1.2436 0.0623
H 1.2610 1.1133 -0.8994

Harmonic vibrations (cm^-1): 22, 29, 44, 67, 88, 125, 134, 226, 242, 269, 318, 363, 383, 412, 437, 488, 500, 537, 599, 615, 635, 642, 670, 714, 760, 790, 843, 861, 913, 928, 977, 988, 996, 1036, 1119, 1126, 1155, 1172, 1199, 1227, 1297, 1315, 1330, 1347, 1411, 1433, 1442, 1529, 1615, 1640, 1720, 1778, 1807, 3082, 3144, 3204, 3213, 3218, 3231, 3766
Zero-point energy: 96.0 kcal/mol
Entropy at 298.15 K (vibrations below 60 cm^-1 counted as 60): 497.1 J/(mol K)
Rotational constants (GHz): 1.349, 0.231, 0.229

O=C(O)CC(=O)C(=O)c1ccncc1, C9H7NO4

21
O=C(O)CC(=O)C(=O)c1ccncc1 C9H7NO4
O 2.4391 -0.5049 0.0065
C 2.5190 -1.0112 -1.0834
O 3.6702 -1.1508 -1.7540
C 1.3478 -1.5708 -1.8422
C 0.0824 -1.3052 -1.0637
O -0.6596 -2.1762 -0.6808
C -0.2645 0.1755 -0.8749
O 0.0146 0.9281 -1.7847
C -0.9752 0.6213 0.3501
C -1.5726 1.8796 0.3519
C -2.2078 2.3097 1.5066
N -2.2700 1.5868 2.6302
C -1.6842 0.3886 2.6173
C -1.0314 -0.1437 1.5102
H 4.3645 -0.7754 -1.1963
H 1.2994 -1.0856 -2.8167
H 1.4729 -2.6418 -1.9842
H -1.5349 2.4979 -0.5327
H -2.6878 3.2785 1.5390
H -1.7411 -0.1781 3.5369
H -0.5808 -1.1220 1.5648

Harmonic vibrations (cm^-1): 25, 30, 45, 71, 126, 134, 163, 259, 280, 351, 381, 412, 430, 489, 500, 593, 608, 636, 667, 674, 715, 744, 779, 855, 891, 914, 931, 988, 995, 1007, 1008, 1090, 1108, 1158, 1174, 1225, 1242, 1255, 1297, 1337, 1364, 1413, 1441, 1443, 1528, 1606, 1641, 1733, 1779, 1805, 3082, 3144, 3182, 3184, 3215, 3229, 3761
Zero-point energy: 94.5 kcal/mol
Entropy at 298.15 K (vibrations below 60 cm^-1 counted as 60): 468.3 J/(mol K)
Rotational constants (GHz): 1.507, 0.389, 0.384

O=C(OC(F)(F)F)C(=O)B(O)O, C3H2BF3O5

14
O=C(OC(F)(F)F)C(=O)B(O)O C3H2BF3O5
O 0.3226 -0.9211 -1.3091
C -0.1767 -0.0805 -0.6299
O -1.4905 0.3032 -0.6636
C -2.3203 -0.3280 -1.5613
F -3.5165 0.2005 -1.4033
F -2.3927 -1.6263 -1.3289
F -1.9275 -0.1358 -2.8067
C 0.6099 0.7557 0.3742
O 0.4772 1.9639 0.3684
B 1.6664 0.0629 1.3716
O 1.6394 -1.2730 1.5252
O 2.4984 0.8751 2.0535
H 2.2750 -1.5964 2.1680
H 2.3353 1.7997 1.8419

Harmonic vibrations (cm^-1): 21, 45, 54, 106, 113, 158, 211, 272, 302, 375, 392, 435, 466, 563, 567, 602, 628, 648, 656, 703, 790, 859, 881, 1006, 1025, 1054, 1204, 1272, 1280, 1306, 1392, 1508, 1724, 1840, 3816, 3854
Zero-point energy: 45.9 kcal/mol
Entropy at 298.15 K (vibrations below 60 cm^-1 counted as 60): 450.2 J/(mol K)
Rotational constants (GHz): 2.116, 0.472, 0.434

O=C(Oc1ccccc1)C(=O)C(F)F, C9H6F2O3

20
O=C(Oc1ccccc1)C(=O)C(F)F C9H6F2O3
O -0.9721 -1.4350 -0.5733
C -1.3980 -0.4361 -0.0617
O -0.7123 0.6510 0.2896
C 0.6692 0.6525 0.0466
C 1.1579 1.6419 -0.7866
C 2.5301 1.7159 -0.9994
C 3.3832 0.8090 -0.3816
C 2.8659 -0.1745 0.4554
C 1.4970 -0.2597 0.6787
C -2.8905 -0.2720 0.2204
O -3.4450 0.7881 0.2580
C -3.6215 -1.6088 0.3930
F -4.9248 -1.3835 0.6012
F -3.1039 -2.2034 1.4988
H 0.4723 2.3363 -1.2489
H 2.9286 2.4828 -1.6473
H 4.4484 0.8688 -0.5495
H 3.5272 -0.8786 0.9388
H 1.0802 -1.0184 1.3237
H -3.4920 -2.2764 -0.4559

Harmonic vibrations (cm^-1): 18, 27, 57, 64, 82, 166, 189, 260, 298, 316, 388, 416, 489, 498, 526, 549, 601, 622, 698, 730, 768, 806, 841, 859, 909, 937, 983, 1006, 1020, 1040, 1047, 1096, 1126, 1174, 1184, 1199, 1227, 1321, 1335, 1350, 1378, 1421, 1493, 1529, 1643, 1652, 1794, 1820, 3122, 3192, 3200, 3210, 3217, 3220
Zero-point energy: 85.9 kcal/mol
Entropy at 298.15 K (vibrations below 60 cm^-1 counted as 60): 468.7 J/(mol K)
Rotational constants (GHz): 2.128, 0.315, 0.288